# Reaction energies, computed (isolated molecules, 298.15 K, ±0.03 eV)

| reaction | type | heat of reaction (eV) | Gibbs energy of reaction (eV) |
| --- | --- | --- | --- |
| C#CCC(CN)c1ccc([N+](=O)[O-])cc1 + ClCl → C#CCC(CN)c1ccc([N+](=O)[O-])c(Cl)c1 + Cl | chlorination of the aromatic ring | -0.974 | -0.940 |
| C#CCC(F)CN + ClCl → C#CCC(F)C(N)Cl + Cl | chlorination of a saturated carbon | -1.463 | -1.425 |
| C#CCCC(C#CC)CN + C → C#CCCC + CC#CCCN | exchange of groups with methane | 0.187 | 0.077 |
| C#CCCC(CN)CCl + ClCl → C#CCCC(CN)C(Cl)Cl + Cl | chlorination of a saturated carbon | -1.166 | -1.128 |
| C#CCCC(CN)Oc1ccccc1 + ClCl → C#CCCC(Cl)(CN)Oc1ccccc1 + Cl | chlorination of a saturated carbon | -1.336 | -1.295 |
| C#CCCC(CN)c1ccc(C#N)cc1 + O[N+](=O)[O-] → C#CCCC(CN)c1ccc(C#N)cc1[N+](=O)[O-] + O | nitration of the aromatic ring with nitric acid | -1.047 | -0.966 |
| C=C(C)C(C)CN + BrBr → CC(CN)C(C)(Br)CBr | addition of bromine to the C=C bond | -1.223 | -0.696 |
| C=C(C)C(CN)COc1ccccc1 + ClCl → C=C(C)C(COc1ccccc1)C(N)Cl + Cl | chlorination of a saturated carbon | -1.528 | -1.480 |
| C=C(C)C(CN)Cc1ccc(C)cc1 + O → Cc1ccc(CC(CN)C(C)(C)O)cc1 | addition of water to the C=C bond | -0.593 | -0.060 |
| C=C(C)CC(CN)CCO + ClCl → C=C(CCl)CC(CN)CCO + Cl | chlorination of a saturated carbon | -1.217 | -1.183 |
| C=CC(CN)CS(C)(=O)=O + ClCl → C=CC(CS(C)(=O)=O)C(N)Cl + Cl | chlorination of a saturated carbon | -1.541 | -1.515 |
| C=CC(CN)Cc1ccc([N+](=O)[O-])cc1 + BrBr → NCC(Cc1ccc([N+](=O)[O-])cc1)C(Br)CBr | addition of bromine to the C=C bond | -1.244 | -0.705 |